# Conformers (computed, isolated molecules, atoms numbered as in the SMILES, hydrogens last, machine-learned potential, ±0.4 kJ/mol)

## N#CCOC(=O)c1ncccc1CN

conformer	shape	relative energy (kJ/mol)
1	C2-C3-O4-C5 -75°; C3-O4-C5-O6 -3°; O4-C5-C7-N8 -23°; C11-C12-C13-N14 -98°; C12-C13-N14-H22 53°; hydrogen bond N14-H···O6 2.27 Å	0.0
2	C2-C3-O4-C5 -77°; C3-O4-C5-O6 0°; O4-C5-C7-N8 23°; C11-C12-C13-N14 -10°; C12-C13-N14-H22 -78°	0.6
3	C2-C3-O4-C5 -179°; C3-O4-C5-O6 2°; O4-C5-C7-N8 30°; C11-C12-C13-N14 97°; C12-C13-N14-H22 65°; hydrogen bond N14-H···O6 2.28 Å	0.9
4	C2-C3-O4-C5 -74°; C3-O4-C5-O6 -2°; O4-C5-C7-N8 -29°; C11-C12-C13-N14 -91°; C12-C13-N14-H22 -74°	1.7
5	C2-C3-O4-C5 179°; C3-O4-C5-O6 -2°; O4-C5-C7-N8 -33°; C11-C12-C13-N14 -90°; C12-C13-N14-H22 -73°	2.3

## N#CCO[C@]12CCC[C@]1(Oc1cc[nH]c1)CNCS[C@H](CN)C2

conformer	shape	relative energy (kJ/mol)
1	C2-C3-O4-C5 98°; C3-O4-C5-C6 -60°; C8-C9-O10-C11 -49°; C9-O10-C11-C12 -69°; S19-C20-C21-N22 62°	0.0
2	C2-C3-O4-C5 96°; C3-O4-C5-C6 -59°; C8-C9-O10-C11 -49°; C9-O10-C11-C12 111°; S19-C20-C21-N22 -55°	3.8
3	C2-C3-O4-C5 -87°; C3-O4-C5-C6 -62°; C8-C9-O10-C11 -48°; C9-O10-C11-C12 112°; S19-C20-C21-N22 -56°	5.1
4	C2-C3-O4-C5 -64°; C3-O4-C5-C6 -47°; C8-C9-O10-C11 -64°; C9-O10-C11-C12 88°; S19-C20-C21-N22 67°; hydrogen bond N17-H···O4 2.15 Å	19.4
5	C2-C3-O4-C5 155°; C3-O4-C5-C6 -73°; C8-C9-O10-C11 179°; C9-O10-C11-C12 74°; S19-C20-C21-N22 175°; hydrogen bond N17-H···O4 2.18 Å	21.5

## N#CCO[C@]12CCC[C@]1(Oc1cc[nH]c1)CNCS[C@@H](CN)C2

conformer	shape	relative energy (kJ/mol)
1	C2-C3-O4-C5 -126°; C3-O4-C5-C6 -64°; C8-C9-O10-C11 -49°; C9-O10-C11-C12 119°; S19-C20-C21-N22 -65°	0.0
2	C2-C3-O4-C5 94°; C3-O4-C5-C6 -55°; C8-C9-O10-C11 -53°; C9-O10-C11-C12 147°; S19-C20-C21-N22 -62°	2.8
3	C2-C3-O4-C5 94°; C3-O4-C5-C6 -58°; C8-C9-O10-C11 -47°; C9-O10-C11-C12 -63°; S19-C20-C21-N22 61°	4.6
4	C2-C3-O4-C5 -66°; C3-O4-C5-C6 -32°; C8-C9-O10-C11 -47°; C9-O10-C11-C12 -64°; S19-C20-C21-N22 61°	9.1

## N#CCO[C@]12CCC[C@@]1(Oc1cc[nH]c1)CNCS[C@@H](CN)C2

conformer	shape	relative energy (kJ/mol)
1	C2-C3-O4-C5 92°; C3-O4-C5-C6 -61°; C8-C9-O10-C11 -14°; C9-O10-C11-C12 -65°; S19-C20-C21-N22 75°	0.0
2	C2-C3-O4-C5 99°; C3-O4-C5-C6 57°; C8-C9-O10-C11 63°; C9-O10-C11-C12 -86°; S19-C20-C21-N22 -174°	0.1
3	C2-C3-O4-C5 -164°; C3-O4-C5-C6 -57°; C8-C9-O10-C11 69°; C9-O10-C11-C12 152°; S19-C20-C21-N22 73°	1.3
4	C2-C3-O4-C5 -123°; C3-O4-C5-C6 179°; C8-C9-O10-C11 50°; C9-O10-C11-C12 -107°; S19-C20-C21-N22 -70°	3.1
5	C2-C3-O4-C5 177°; C3-O4-C5-C6 -65°; C8-C9-O10-C11 0°; C9-O10-C11-C12 -89°; S19-C20-C21-N22 71°	9.3

## N#CCO[C@H]1CNC[C@H]1F

conformer	shape	relative energy (kJ/mol)
1	C2-C3-O4-C5 -66°; C3-O4-C5-C6 162°	0.0
2	C2-C3-O4-C5 -59°; C3-O4-C5-C6 -174°	0.1
3	C2-C3-O4-C5 61°; C3-O4-C5-C6 64°	4.3
4	C2-C3-O4-C5 62°; C3-O4-C5-C6 65°	4.5
5	C2-C3-O4-C5 65°; C3-O4-C5-C6 157°	6.3

## N#CCS(=O)(=O)c1cnn[nH]1

conformer	shape	relative energy (kJ/mol)
1	C2-C3-S4-O5 -172°; C3-S4-C7-C8 -95°	0.0
2	C2-C3-S4-O5 172°; C3-S4-C7-C8 -76°	3.1
3	C2-C3-S4-O5 -67°; C3-S4-C7-C8 -79°	11.4